Tautomers (computed, gas phase, 298.15 K, from a machine-learned potential, ±0.014 eV)

tautomer A: tautomer B, ΔH (A to B) (eV), ΔG (A to B) (eV), B at equilibrium (%)
O=C1CSCC1=O: Oc1cscc1O, -0.177, -0.155, >99
O=C1CSC=C1O: Oc1cscc1O, 0.120, 0.113, 1